**Calculated bonds broken and formed (isolated molecules, 298.15 K, bond dissociation enthalpies in kJ/mol, ±2 kJ/mol)**

NC(=O)c1cocc1Br + hydrogen chloride (Cl) -> NCl + O=Cc1cocc1Br: ΔH 214.0 kJ/mol
  broken: N-C in NC(=O)c1cocc1Br 418.0, Cl-H in hydrogen chloride (Cl) 431.1
  formed: N-Cl in NCl 256.4, C-H in O=Cc1cocc1Br 378.7

NC(=O)c1cocc1C1CC1 + chloromethane (CCl) -> acetamide (CC(N)=O) + Clc1cocc1C1CC1: ΔH 15.0 kJ/mol
  broken: C-C in NC(=O)c1cocc1C1CC1 454.3, C-Cl in chloromethane (CCl) 349.7
  formed: C-C in acetamide (CC(N)=O) 366.9, C-Cl in Clc1cocc1C1CC1 422.1

NC(=O)c1cocc1Cl + hydrogen ([H][H]) -> Clc1ccoc1 + formamide (NC=O): ΔH -6.4 kJ/mol
  broken: C-C in NC(=O)c1cocc1Cl 458.8, H-H in hydrogen ([H][H]) 435.4
  formed: C-H in Clc1ccoc1 508.0, C-H in formamide (NC=O) 392.6

NCc1cocc1C=O + chlorine (ClCl) -> NCc1c(C=O)coc1Cl + hydrogen chloride (Cl): ΔH -110.6 kJ/mol
  broken: C-H in NCc1cocc1C=O 504.4, Cl-Cl in chlorine (ClCl) 242.0
  formed: C-Cl in NCc1c(C=O)coc1Cl 425.9, H-Cl in hydrogen chloride (Cl) 431.1